Conformers of Fc1cncnc1O[C@@H]1CCOC1 (computed, gas phase, atoms numbered as in the SMILES, hydrogens last, ±0.4 kJ/mol)

conformer	shape	energy above the lowest (kJ/mol)
1	N6-C7-O8-C9 0°; C7-O8-C9-C10 -175°	0.0
2	N6-C7-O8-C9 0°; C7-O8-C9-C10 -172°	2.2
3	N6-C7-O8-C9 -3°; C7-O8-C9-C10 -80°	2.4
4	N6-C7-O8-C9 1°; C7-O8-C9-C10 -80°	9.0
5	N6-C7-O8-C9 0°; C7-O8-C9-C10 55°	16.2